# Geometry, computed (gas phase, Å, at the energy minimum)

21
C7H12O2
C 0.396 -0.945 -0.576
O 0.708 -1.260 0.786
H 1.178 -2.514 -2.712
C 0.339 1.211 0.863
O -0.751 -1.623 -2.636
H 0.716 2.389 2.640
H -1.536 2.209 0.456
H 0.908 0.647 2.875
C -0.170 -0.159 0.516
C -0.409 -1.965 -1.292
H 1.374 1.267 0.516
H -0.237 -3.687 -2.658
H -0.707 1.354 2.750
H -0.130 3.266 0.377
H -0.457 2.131 -0.937
H -1.205 -0.356 0.790
C 0.316 1.411 2.373
H -1.209 -2.414 -0.714
C 0.155 -2.708 -2.414
C -0.493 2.265 0.143
H 1.215 -0.518 -1.147

Structure: CC(C)[C@@H]1O[C@H]1[C@@H]1CO1